Effects of one substituent (calculated, gas phase, 298.15 K, ±0.5 kcal/mol)

Bond dissociation enthalpy:

substituent	molecule	product	bond dissociation enthalpy (kcal/mol)
dimethylamino	CN(C)c1cccc(F)c1	CN(C)c1c[c]cc(F)c1 + [H]	112.5
amino	Nc1cccc(F)c1	Nc1c[c]cc(F)c1 + [H]	112.8
methyl	Cc1cccc(F)c1	Cc1c[c]cc(F)c1 + [H]	112.8
benzyl	Fc1cccc(Cc2ccccc2)c1	Fc1c[c]cc(Cc2ccccc2)c1 + [H]	112.9
methoxy	COc1cccc(F)c1	COc1c[c]cc(F)c1 + [H]	112.9
vinyl	C=Cc1cccc(F)c1	C=Cc1c[c]cc(F)c1 + [H]	112.9
H	fluorobenzene, Fc1ccccc1	Fc1c[c]ccc1 + [H]	112.9
fluoromethyl	FCc1cccc(F)c1	FCc1c[c]cc(F)c1 + [H]	113.1
2-furyl	Fc1cccc(-c2ccco2)c1	Fc1c[c]cc(-c2ccco2)c1 + [H]	113.1
acetyl	CC(=O)c1cccc(F)c1	CC(=O)c1c[c]cc(F)c1 + [H]	113.2
chloro	Fc1cccc(Cl)c1	Fc1c[c]cc(Cl)c1 + [H]	113.2
ethynyl	C#Cc1cccc(F)c1	C#Cc1c[c]cc(F)c1 + [H]	113.3
nitro	O=[N+]([O-])c1cccc(F)c1	O=[N+]([O-])c1c[c]cc(F)c1 + [H]	113.9

Deprotonation enthalpy:

substituent,molecule,product,deprotonation enthalpy (kcal/mol)
chloro,OCC(Cl)Cc1ccc(F)cc1,[O-]CC(Cl)Cc1ccc(F)cc1,359.3
phenyl,OCC(Cc1ccc(F)cc1)c1ccccc1,[O-]CC(Cc1ccc(F)cc1)c1ccccc1,361.9
benzyl,OCC(Cc1ccccc1)Cc1ccc(F)cc1,[O-]CC(Cc1ccccc1)Cc1ccc(F)cc1,363.3
methoxycarbonyl,COC(=O)C(CO)Cc1ccc(F)cc1,COC(=O)C(C[O-])Cc1ccc(F)cc1,363.7
amino,NC(CO)Cc1ccc(F)cc1,NC(C[O-])Cc1ccc(F)cc1,364.8
tert-butyl,CC(C)(C)C(CO)Cc1ccc(F)cc1,CC(C)(C)C(C[O-])Cc1ccc(F)cc1,365.0
H,OCCCc1ccc(F)cc1,[O-]CCCc1ccc(F)cc1,367.9

Proton affinity:

substituent,molecule,product,proton affinity (kcal/mol)
fluoro,COC(=O)c1ccnc(F)n1,COC(=O)c1cc[nH+]c(F)n1,202.7
trifluoromethyl,COC(=O)c1ccnc(C(F)(F)F)n1,COC(=O)c1cc[nH+]c(C(F)(F)F)n1,203.4
bromo,COC(=O)c1ccnc(Br)n1,COC(=O)c1cc[nH+]c(Br)n1,208.3
H,COC(=O)c1ccncn1,COC(=O)c1cc[nH+]cn1,211.1
carboxy,COC(=O)c1ccnc(C(=O)O)n1,COC(=O)c1cc[nH+]c(C(=O)O)n1,211.4
mercapto,COC(=O)c1ccnc(S)n1,COC(=O)c1cc[nH+]c(S)n1,212.3
acetoxy,COC(=O)c1ccnc(OC(C)=O)n1,COC(=O)c1cc[nH+]c(OC(C)=O)n1,216.9
methoxycarbonyl,COC(=O)c1ccnc(C(=O)OC)n1,COC(=O)c1cc[nH+]c(C(=O)OC)n1,217.5
ethyl,CCc1nccc(C(=O)OC)n1,CCc1nc(C(=O)OC)cc[nH+]1,217.7
methoxy,COC(=O)c1ccnc(OC)n1,COC(=O)c1cc[nH+]c(OC)n1,218.4
phenyl,COC(=O)c1ccnc(-c2ccccc2)n1,COC(=O)c1cc[nH+]c(-c2ccccc2)n1,218.8
cyclopropyl,COC(=O)c1ccnc(C2CC2)n1,COC(=O)c1cc[nH+]c(C2CC2)n1,220.1
methoxymethyl,COCc1nccc(C(=O)OC)n1,COCc1nc(C(=O)OC)cc[nH+]1,224.7
dimethylamino,COC(=O)c1ccnc(N(C)C)n1,COC(=O)c1cc[nH+]c(N(C)C)n1,224.8